Geometry, computed (isolated molecules, Å, at the energy minimum):

C=C/C=C/CCC#N, C7H9N

17
C=C/C=C/CCC#N
C -2.15 -0.94 -2.61
C -1.68 -0.90 -1.36
C -0.35 -0.44 -1.01
C 0.11 -0.40 0.25
C 1.48 0.08 0.62
C 1.44 1.32 1.52
C 0.75 1.04 2.79
N 0.21 0.78 3.78
H -3.14 -1.29 -2.84
H -1.53 -0.63 -3.45
H -2.32 -1.22 -0.54
H 0.29 -0.12 -1.83
H -0.53 -0.72 1.06
H 2.03 -0.71 1.13
H 2.04 0.34 -0.28
H 0.91 2.13 1.03
H 2.44 1.67 1.75

Rotational constants (GHz): 5.233, 0.804, 0.728

C=C/C=C\CCC#N, C7H9N

17
C=C/C=C\CCC#N
C -0.91 -0.38 -3.08
C -0.50 -0.40 -1.81
C -1.38 -0.04 -0.70
C -1.05 -0.06 0.60
C 0.28 -0.43 1.18
C 1.05 0.82 1.64
C 2.32 0.47 2.26
N 3.32 0.16 2.75
H -0.24 -0.64 -3.89
H -1.92 -0.09 -3.34
H 0.52 -0.69 -1.59
H -2.38 0.26 -0.97
H -1.81 0.25 1.32
H 0.13 -1.09 2.04
H 0.88 -0.98 0.46
H 0.45 1.38 2.36
H 1.24 1.47 0.79

Rotational constants (GHz): 5.283, 0.795, 0.723

NC[C@@H]([SiH3])CC=O, C4H11NOSi

18
NC[C@@H]([SiH3])CC=O
N 1.85 0.96 0.13
C 0.86 0.56 -0.88
C -0.45 0.14 -0.23
Si -1.63 -0.59 -1.49
C -0.20 -0.83 0.93
C 0.16 -0.15 2.23
O -0.11 0.99 2.49
H 2.72 1.22 -0.32
H 1.51 1.76 0.64
H 1.29 -0.29 -1.42
H 0.66 1.34 -1.62
H -0.93 1.03 0.19
H -2.93 -0.89 -0.84
H -1.86 0.35 -2.60
H -1.07 -1.84 -2.03
H -1.09 -1.43 1.16
H 0.59 -1.54 0.68
H 0.66 -0.79 2.97

Rotational constants (GHz): 2.938, 1.436, 1.097

CC(C)c1ccc2nc(C=O)[nH]c2c1, C11H12N2O

26
CC(C)c1ccc2nc(C=O)[nH]c2c1
C 2.61 1.10 1.73
C 2.30 0.07 0.64
C 3.27 0.22 -0.53
C 0.86 0.17 0.18
C 0.39 1.36 -0.43
C -0.91 1.50 -0.86
C -1.78 0.42 -0.68
N -3.11 0.29 -1.02
C -3.43 -0.93 -0.63
C -4.75 -1.54 -0.78
O -4.99 -2.67 -0.40
N -2.39 -1.61 -0.06
C -1.31 -0.76 -0.08
C 0.01 -0.91 0.36
H 3.63 0.98 2.08
H 2.50 2.12 1.34
H 1.93 0.99 2.57
H 2.43 -0.92 1.07
H 3.06 -0.51 -1.31
H 3.20 1.21 -0.97
H 4.30 0.08 -0.19
H 1.08 2.18 -0.56
H -1.26 2.41 -1.32
H -5.51 -0.90 -1.25
H -2.46 -2.55 0.29
H 0.36 -1.82 0.82

Rotational constants (GHz): 2.168, 0.328, 0.304

COc1ccc(C2=C[C@@H]2[S@@](C)=O)cc1, C11H12O2S

26
COc1ccc(C2=C[C@@H]2[S@@](C)=O)cc1
C -0.01 -4.62 1.38
O -0.29 -4.17 0.06
C -0.28 -2.83 -0.15
C -0.02 -1.89 0.84
C -0.05 -0.53 0.51
C -0.33 -0.12 -0.79
C -0.35 1.28 -1.09
C -0.41 2.33 -1.87
C -0.30 2.61 -0.40
S 1.27 3.08 0.33
C 0.89 4.83 0.49
O 1.27 2.54 1.72
C -0.59 -1.09 -1.77
C -0.57 -2.43 -1.46
H -0.07 -5.70 1.34
H -0.74 -4.24 2.09
H 0.99 -4.32 1.69
H 0.20 -2.18 1.85
H 0.17 0.21 1.26
H -0.52 2.77 -2.84
H -1.14 2.95 0.20
H 0.75 5.26 -0.50
H 1.72 5.30 1.00
H -0.02 4.93 1.09
H -0.81 -0.77 -2.79
H -0.76 -3.19 -2.20

Rotational constants (GHz): 1.577, 0.273, 0.238

COc1ccc(C2=C[C@@H]2[S@](C)=O)cc1, C11H12O2S

26
COc1ccc(C2=C[C@@H]2[S@](C)=O)cc1
C -4.01 2.83 -0.56
O -3.88 1.65 0.22
C -2.71 0.98 0.14
C -1.63 1.38 -0.65
C -0.47 0.61 -0.65
C -0.36 -0.54 0.12
C 0.84 -1.32 0.11
C 1.58 -2.33 0.49
C 2.21 -1.39 -0.48
S 3.45 -0.21 0.13
C 4.83 -1.34 -0.01
O 3.17 -0.04 1.57
C -1.46 -0.92 0.92
C -2.61 -0.17 0.92
H -3.91 2.61 -1.63
H -3.27 3.57 -0.27
H -5.00 3.21 -0.36
H -1.68 2.27 -1.26
H 0.38 0.92 -1.25
H 1.71 -3.21 1.07
H 2.37 -1.64 -1.53
H 5.72 -0.82 0.36
H 4.97 -1.62 -1.05
H 4.62 -2.21 0.61
H -1.39 -1.81 1.53
H -3.46 -0.45 1.53

Rotational constants (GHz): 1.799, 0.253, 0.238